## Conformers, computed (isolated molecules, atoms numbered as in the SMILES, hydrogens last, ±0.004 eV)

### C=Cc1nnc([N+](=O)[O-])c(Nc2sc(N)c3c2N[C@H](C)C3)n1

| conformer | shape | energy above the lowest (eV) |
| --- | --- | --- |
| 1 | C1-C2-C3-N4 4°; N5-C6-N7-O8 -6°; C6-C10-N11-C12 -179°; C10-N11-C12-S13 -135°; S13-C14-N15-H27 -37°; hydrogen bond N11-H···O9 1.88 Å; hydrogen bond N18-H···N22 2.29 Å | 0.000 |
| 2 | C1-C2-C3-N4 -4°; N5-C6-N7-O8 5°; C6-C10-N11-C12 179°; C10-N11-C12-S13 139°; S13-C14-N15-H27 38°; hydrogen bond N11-H···O9 1.87 Å; hydrogen bond N18-H···N22 2.24 Å | 0.001 |
| 3 | C1-C2-C3-N4 176°; N5-C6-N7-O8 -6°; C6-C10-N11-C12 180°; C10-N11-C12-S13 -136°; S13-C14-N15-H27 -47°; hydrogen bond N11-H···O9 1.90 Å | 0.031 |
| 4 | C1-C2-C3-N4 178°; N5-C6-N7-O8 3°; C6-C10-N11-C12 180°; C10-N11-C12-S13 -11°; S13-C14-N15-H27 -18°; hydrogen bond N11-H···O9 1.86 Å | 0.052 |

### C=Cc1nnc2c(n1)C[C@H](NC(=O)[C@H]1CCC[C@H]3NCS[C@H]31)CC2

| conformer | shape | energy above the lowest (eV) |
| --- | --- | --- |
| 1 | C1-C2-C3-N4 -1°; C9-C10-N11-C12 80°; C10-N11-C12-O13 -9°; N11-C12-C14-C15 118°; C12 on C14 axial; N19 on C18 axial; S21 on C22 equatorial; hydrogen bond N19-H···O13 2.00 Å | 0.000 |
| 2 | C1-C2-C3-N4 2°; C9-C10-N11-C12 156°; C10-N11-C12-O13 10°; N11-C12-C14-C15 -40°; C12 on C14 equatorial; N19 on C18 equatorial; S21 on C22 axial | 0.056 |
| 3 | C1-C2-C3-N4 3°; C9-C10-N11-C12 -68°; C10-N11-C12-O13 9°; N11-C12-C14-C15 -41°; C12 on C14 equatorial; N19 on C18 equatorial; S21 on C22 axial | 0.098 |
| 4 | C1-C2-C3-N4 -1°; C9-C10-N11-C12 -60°; C10-N11-C12-O13 -9°; N11-C12-C14-C15 174°; C12 on C14 equatorial; N19 on C18 equatorial; S21 on C22 axial | 0.176 |
| 5 | C1-C2-C3-N4 0°; C9-C10-N11-C12 79°; C10-N11-C12-O13 5°; N11-C12-C14-C15 54°; C12 on C14 equatorial; N19 on C18 equatorial; S21 on C22 axial | 0.184 |

### C=Cc1nnc2c(n1)C[C@H](NC(=O)[C@H]1CCC[C@@H]3NCS[C@H]31)CC2

| conformer | shape | energy above the lowest (eV) |
| --- | --- | --- |
| 1 | C1-C2-C3-N4 1°; C9-C10-N11-C12 167°; C10-N11-C12-O13 -2°; N11-C12-C14-C15 -172°; C12 on C14 axial; N19 on C18 equatorial; S21 on C22 equatorial | 0.000 |
| 2 | C1-C2-C3-N4 -180°; C9-C10-N11-C12 79°; C10-N11-C12-O13 -12°; N11-C12-C14-C15 136°; C12 on C14 axial; N19 on C18 equatorial; S21 on C22 equatorial | 0.138 |
| 3 | C1-C2-C3-N4 -2°; C9-C10-N11-C12 161°; C10-N11-C12-O13 -10°; N11-C12-C14-C15 132° | 0.174 |
| 4 | C1-C2-C3-N4 -179°; C9-C10-N11-C12 178°; C10-N11-C12-O13 -6°; N11-C12-C14-C15 -178° | 0.175 |
| 5 | C1-C2-C3-N4 180°; C9-C10-N11-C12 -35°; C10-N11-C12-O13 -13°; N11-C12-C14-C15 134°; C12 on C14 axial; N19 on C18 equatorial; S21 on C22 equatorial | 0.197 |

### C=Cc1nnc2c(n1)C[C@H](NC(=O)[C@@H]1CCC[C@H]3NCS[C@H]31)CC2

| conformer | shape | energy above the lowest (eV) |
| --- | --- | --- |
| 1 | C1-C2-C3-N4 0°; C9-C10-N11-C12 163°; C10-N11-C12-O13 10°; N11-C12-C14-C15 -146°; C12 on C14 equatorial; N19 on C18 axial; S21 on C22 equatorial | 0.000 |
| 2 | C1-C2-C3-N4 1°; C9-C10-N11-C12 156°; C10-N11-C12-O13 10°; N11-C12-C14-C15 -149°; C12 on C14 equatorial; N19 on C18 axial; S21 on C22 equatorial | 0.008 |
| 3 | C1-C2-C3-N4 0°; C9-C10-N11-C12 -68°; C10-N11-C12-O13 11°; N11-C12-C14-C15 -148°; C12 on C14 equatorial; N19 on C18 axial; S21 on C22 equatorial | 0.049 |
| 4 | C1-C2-C3-N4 -180°; C9-C10-N11-C12 162°; C10-N11-C12-O13 -4°; N11-C12-C14-C15 -74°; C12 on C14 axial; N19 on C18 equatorial; S21 on C22 axial | 0.074 |
| 5 | C1-C2-C3-N4 180°; C9-C10-N11-C12 -61°; C10-N11-C12-O13 -3°; N11-C12-C14-C15 -73°; C12 on C14 axial; N19 on C18 equatorial; S21 on C22 axial | 0.125 |